Computed geometry (gas phase, Å, at the energy minimum)

47
C15H25BN2O4
C 0.7603 -0.4908 -3.6957
H -0.9714 0.2707 -2.5927
O -2.6339 -1.4503 2.0940
H 1.4497 -1.9148 -1.5059
H 1.1067 1.3364 3.5468
H 0.6855 -0.8005 0.5632
H 0.0538 -3.9861 1.2012
H 1.5246 1.5532 0.7849
H -2.0777 -0.9207 -0.5727
H -0.6806 2.3612 -0.9081
O -2.0582 -3.6361 0.1899
C -0.5609 0.9225 0.7034
H -2.1260 1.3628 -0.7353
C 0.1022 0.4311 -2.6575
H -0.8764 -1.6286 -1.5759
H -1.7547 1.4363 2.4009
C 0.4288 3.0446 1.8218
C -1.3418 1.8816 -0.1866
H -1.8228 2.6615 0.4012
C 2.1661 -0.7229 -3.1494
O 0.1246 -3.1072 0.8210
N -2.6015 -0.2837 1.7302
C 3.0507 -0.8131 -0.7912
O -3.5280 0.2910 1.1744
H 0.7575 -0.0670 -4.6978
H 1.3816 1.0563 -1.0443
C -0.0189 -0.2941 -0.1023
H 1.3037 3.4110 2.3583
C 1.8824 -0.9224 -1.6598
C 0.9056 0.7039 2.6830
H 1.7763 0.0662 2.5440
H -0.2066 -1.1767 2.5975
C 0.8272 0.1574 -1.3121
H -0.7092 -0.1484 3.9283
C -0.3629 -0.1437 2.8973
C -1.3601 0.5173 1.9685
N 3.9572 -0.6769 -0.0848
H 2.6818 -1.5694 -3.5980
H 0.2321 -1.4459 -3.7417
H 0.2795 3.6823 0.9520
C 0.6507 1.5862 1.4335
B -1.0415 -2.7271 0.2220
C -1.0708 -1.3422 -0.5345
H 0.2500 1.4725 -2.9420
H -2.8863 -3.2729 -0.1238
H -0.4313 3.1689 2.4823
H 2.7830 0.1667 -3.2875
SMILES: C[C@H]1CC[C@H]([N+](=O)[O-])[C@]1(C)[C@@H](CB(O)O)[C@@H]1CCC[C@H]1C#N

47
C15H25BN2O4
C -0.7890 1.1758 0.0475
H -0.7657 0.5426 2.7356
C 2.0216 -0.4156 -0.8148
C 1.2026 -2.1268 0.8140
C -0.0566 -1.4201 -1.2685
B -2.0564 -1.0002 1.9527
H 0.3561 -2.6800 1.2108
C -1.1097 3.2015 -1.3048
H -0.5191 -0.5674 -1.7533
C -0.6295 -0.3238 2.0824
H -1.6537 0.6389 -0.3527
H 1.7361 0.5147 -1.3020
C 0.9242 -2.1267 -2.2021
O -1.0249 -3.4686 -0.6585
H 0.9426 -3.1880 -1.9689
H -1.6786 3.0768 -2.2242
N -1.2249 -2.2911 -0.9116
H 0.6114 -2.0205 -3.2389
H 3.6426 -1.0474 0.4823
O -2.3026 -2.3224 2.1883
H -1.5220 -2.8423 2.3743
H 0.9548 0.7714 1.1929
C -2.0491 3.2262 -0.0841
C 3.2501 -0.1348 0.0348
H 3.0055 -2.1978 -1.5693
H 0.0381 -0.9794 2.6407
C -0.3447 2.9715 1.6932
H 4.0370 0.2884 -0.5899
C 0.7687 -0.9386 -0.0491
C -1.3992 2.2850 0.9390
H 0.0142 1.4535 -1.9910
H 3.0469 0.5796 0.8322
C 2.2820 -1.4589 -1.9140
O -2.3238 -1.7499 -0.8752
H 0.8195 2.3817 -0.7350
H 1.8075 -1.7803 1.6499
C -0.1518 2.0145 -1.0735
N 0.5117 3.5011 2.2642
H -2.2074 4.2254 0.3144
H -0.5526 4.1316 -1.3954
C 0.1085 0.1871 0.8150
H -2.1285 1.8908 1.6411
H -3.9362 -0.7457 1.5992
H 1.7987 -2.8333 0.2383
H -3.0224 2.8087 -0.3383
O -3.1383 -0.2157 1.6726
H 2.7065 -0.9917 -2.8008
SMILES: C[C@H]1CC[C@@H]([N+](=O)[O-])[C@]1(C)[C@H](CB(O)O)[C@@H]1CCC[C@@H]1C#N

28
C9H15NO3
H 1.9439 1.9097 2.9088
H 2.5312 1.6905 -0.1297
H -0.3395 -0.2396 -2.1136
C -1.6186 -0.8206 0.1767
O 0.0057 -2.3920 0.9911
H -2.4832 -1.2432 0.6919
C 2.1246 2.2340 0.7094
H 1.3431 -3.3036 -1.0644
C -0.6205 -1.9709 0.0515
H -1.3411 2.2677 -0.6859
H -1.8272 0.9795 1.3119
H -0.5900 -0.1435 1.9328
N 0.0213 0.9571 0.2730
H 0.2276 2.0435 -1.4913
H -1.6663 0.8178 -2.6385
H 0.0315 -4.4019 -0.6099
C 1.8048 1.4374 1.9489
C -1.0213 0.2845 1.0310
H 2.4786 3.2460 0.8299
H 1.9970 0.3757 1.9134
C -0.5573 1.5336 -0.9319
O -2.1079 -0.3312 -1.0488
C 0.3259 -3.6104 -1.2934
C 0.7028 1.9336 1.0678
O -0.5657 -2.4950 -1.1751
C -1.1410 0.4201 -1.7733
H 0.0975 2.7599 1.4406
H 0.2441 -3.9388 -2.3228
SMILES: COC(=O)[C@H]1CN(C2CC2)CCO1

37
C14H16N6Si
H -4.2392 -2.2853 -0.7723
N 3.7123 -1.7567 2.3991
C -3.7730 -2.1113 -1.7433
C 4.1548 1.5971 1.0105
H 5.1151 -3.2365 2.4598
H -4.4813 -2.4316 -2.5089
H 0.6918 2.9125 1.7955
N 2.9634 2.1012 1.2164
H 4.8921 2.2356 0.5355
N 2.2530 0.0428 2.2281
N -1.6797 1.4525 -0.7497
H 6.5497 0.1966 0.7135
C 4.9159 -2.2176 2.1562
C -0.3228 1.1874 1.0960
C 4.4862 0.2785 1.3840
C -2.5272 -0.0428 -3.6412
C -4.8349 0.7706 -1.7968
C -1.6101 -0.6602 0.3673
N 5.9646 -1.5777 1.5643
C 3.4806 -0.4790 2.0062
C 5.7370 -0.3427 1.1883
H 0.3797 1.6853 3.0493
C 0.6753 1.8494 2.0130
H -3.2253 -0.2495 -4.4538
H -1.9495 -1.6849 0.4385
Si -3.3313 -0.3119 -1.9835
H -1.6583 -0.6892 -3.7696
N -0.8006 1.9556 0.1174
H -2.1942 0.9915 -3.7287
H -0.2780 -0.7351 2.0654
H -4.5444 1.8201 -1.8491
C 2.0537 1.2786 1.8204
H -2.8950 -2.7548 -1.8183
C -2.0896 0.1784 -0.6488
H -5.5606 0.5756 -2.5877
H -5.3268 0.6041 -0.8379
C -0.7031 -0.1470 1.2647
SMILES: C[Si](C)(C)c1ccc(Cc2ncc3cncnc3n2)nn1

35
C9H14BrN9O2
N 1.0257 0.2976 0.2061
C -1.3499 -2.4455 2.7241
H 1.3846 -0.1453 -3.2377
H 2.5786 -2.2685 -2.7030
O -0.0469 -0.3513 -1.7544
H 2.6099 -1.1598 -1.3254
Br -3.0504 3.7427 1.5836
N -2.1491 1.1622 -1.2099
C 0.3106 -0.6199 0.9886
H -2.3449 -3.9157 4.0458
C 0.3677 -0.6597 2.3199
N 1.1680 1.6502 -1.6842
O 1.5568 1.3627 0.9504
N -0.3376 -1.6157 3.0705
C -2.3131 2.5472 0.3848
H 0.9734 -0.0024 2.9200
C -1.6113 -3.1518 3.8674
C 0.9205 -0.9343 -2.6507
H -0.2076 3.1653 -2.3085
C 0.3509 0.7281 -1.0092
N -1.0303 2.2147 0.3909
H -1.7954 -2.4494 1.7474
H 1.2724 2.9844 -3.2691
C 1.9662 -1.7719 -1.9507
H -0.0165 1.7873 -3.3972
C 0.5112 2.4466 -2.7112
H 1.7048 2.1916 -1.0229
N -3.0164 1.9260 -0.5773
H 0.7784 1.8712 1.2479
H -0.2618 -1.3239 0.4040
N 0.0024 -1.7983 4.3639
H 1.5010 -2.5370 -1.3309
N -0.7666 -2.7278 4.8468
H 0.3040 -1.5455 -3.3047
N -0.9891 1.3458 -0.6150
SMILES: CCO[C@](NC)(N(O)/C=C/n1ccnn1)n1nnc(Br)n1

35
C9H14BrN9O2
N 0.0370 0.4800 0.2079
N 2.5457 -1.2829 1.3435
N -0.3893 3.3754 -0.2229
H 0.3151 4.0776 -3.2942
C -2.7512 -2.6354 -0.4338
C 3.2420 -1.9898 -0.5188
C 0.1375 0.5764 -1.1789
N 1.5652 -1.3732 0.4646
H 0.2093 1.6168 -2.9831
C 0.0504 4.1307 -2.2549
N 1.9497 -1.8032 -0.7324
N -0.0266 3.0269 -1.4751
H -2.4714 -2.6959 -1.4835
H -0.6653 -2.7712 2.4296
H -3.8286 -2.4921 -0.3690
H -2.2950 -1.4206 1.2992
O 0.8975 1.3542 0.9104
O -0.6350 -1.7356 0.1011
H 0.1740 -0.3631 -1.7105
N -0.0591 -0.7925 2.1532
C 0.1775 -0.8515 0.7682
N 3.6349 -1.6860 0.7328
H 1.0213 -2.4887 2.8903
H -0.2981 -1.8728 3.8995
C 0.0204 -2.0551 2.8768
H 0.3766 2.1823 0.9207
C 0.1262 1.6965 -1.9122
H -2.2912 -0.5334 -0.2258
N -0.5273 4.6693 -0.1863
Br 4.3977 -2.6101 -1.8227
C -0.2688 5.1689 -1.4209
H -0.3256 6.2213 -1.6261
C -2.0462 -1.4872 0.2413
H 0.4968 -0.0581 2.5658
H -2.4962 -3.5780 0.0463
SMILES: CCO[C@](NC)(N(O)/C=C\n1ccnn1)n1nnc(Br)n1